Bond dissociation enthalpies of CC1CCCC(O)CC1 (calculated, isolated molecules, 298.15 K, from a machine-learned potential, ±2 kJ/mol)

| bond | radicals formed | bond dissociation enthalpy (kJ/mol) |
| --- | --- | --- |
| C-C | methyl radical, [CH3] + OC1CC[CH]CCC1 | 360.3 |
| C-H | CC1CCC[C](O)CC1 + hydrogen atom, [H] | 386.6 |
| C-O | CC1CC[CH]CCC1 + hydroxyl radical, [OH] | 389.5 |
| C-H | C[C]1CCCC(O)CC1 + hydrogen atom, [H] | 396.5 |
| C-H | CC1[CH]CC(O)CCC1 + hydrogen atom, [H] | 402.9 |
| C-H | CC1[CH]CCC(O)CC1 + hydrogen atom, [H] | 404.6 |
| C-H | CC1CC[CH]C(O)CC1 + hydrogen atom, [H] | 405.6 |
| C-H | CC1C[CH]C(O)CCC1 + hydrogen atom, [H] | 405.9 |
| C-H | CC1C[CH]CC(O)CC1 + hydrogen atom, [H] | 406.8 |
| C-H | [CH2]C1CCCC(O)CC1 + hydrogen atom, [H] | 425.4 |
| O-H | CC1CCCC([O])CC1 + hydrogen atom, [H] | 440.5 |